# Conformers of CC(=O)NCN(C=O)CNC(C)=O (calculated, isolated molecules, atoms numbered as in the SMILES, hydrogens last, from a machine-learned potential, ±0.4 kJ/mol)

{"conformer": "1", "shape": "C1-C2-N4-C5 170°; C2-N4-C5-N6 -79°; N4-C5-N6-C7 92°; C5-N6-C7-O8 -166°; C5-N6-C9-N10 98°; hydrogen bond N4-H···O13 2.02 Å", "delta_e_kj_per_mol": 0.0}
{"conformer": "2", "shape": "C1-C2-N4-C5 176°; C2-N4-C5-N6 91°; N4-C5-N6-C7 125°; C5-N6-C7-O8 -8°; C5-N6-C9-N10 -59°; hydrogen bond N10-H···O3 2.18 Å", "delta_e_kj_per_mol": 10.6}
{"conformer": "3", "shape": "C1-C2-N4-C5 -179°; C2-N4-C5-N6 -78°; N4-C5-N6-C7 109°; C5-N6-C7-O8 176°; C5-N6-C9-N10 -103°", "delta_e_kj_per_mol": 17.0}
{"conformer": "4", "shape": "C1-C2-N4-C5 177°; C2-N4-C5-N6 86°; N4-C5-N6-C7 90°; C5-N6-C7-O8 2°; C5-N6-C9-N10 -54°", "delta_e_kj_per_mol": 27.0}
{"conformer": "5", "shape": "C1-C2-N4-C5 180°; C2-N4-C5-N6 -85°; N4-C5-N6-C7 -88°; C5-N6-C7-O8 -2°; C5-N6-C9-N10 54°", "delta_e_kj_per_mol": 27.2}